Computed conformers (gas phase, atoms numbered as in the SMILES, hydrogens last, from a machine-learned potential, ±0.1 kcal/mol)

CC(=O)NC/C=C\c1cccc(CO)c1

conformer,shape,relative energy (kcal/mol)
1,C1-C2-N4-C5 169°; C2-N4-C5-C6 -127°; N4-C5-C6-C7 44°; C6-C7-C8-C9 -138°; C11-C12-C13-O14 172°; hydrogen bond O14-H···O3 1.90 Å,0.00
2,C1-C2-N4-C5 -17°; C2-N4-C5-C6 -117°; N4-C5-C6-C7 71°; C6-C7-C8-C9 94°; C11-C12-C13-O14 -74°; hydrogen bond O14-H···O3 1.89 Å,3.36
3,C1-C2-N4-C5 -15°; C2-N4-C5-C6 -72°; N4-C5-C6-C7 -37°; C6-C7-C8-C9 -80°; C11-C12-C13-O14 70°; hydrogen bond O14-H···O3 1.94 Å,4.61
4,C1-C2-N4-C5 -7°; C2-N4-C5-C6 -111°; N4-C5-C6-C7 4°; C6-C7-C8-C9 -121°; C11-C12-C13-O14 142°; hydrogen bond O14-H···O3 1.92 Å,4.78

COC(=O)c1cccc(S(=O)(=O)NCSC)c1

conformer,shape,relative energy (kcal/mol)
1,C1-O2-C3-O4 1°; O2-C3-C5-C6 -180°; C8-C9-S10-O11 -23°; C9-S10-N13-C14 64°; S10-N13-C14-S15 164°,0.00
2,C1-O2-C3-O4 -1°; O2-C3-C5-C6 180°; C8-C9-S10-O11 155°; C9-S10-N13-C14 64°; S10-N13-C14-S15 165°,0.07
3,C1-O2-C3-O4 0°; O2-C3-C5-C6 1°; C8-C9-S10-O11 -21°; C9-S10-N13-C14 65°; S10-N13-C14-S15 163°,0.27
4,C1-O2-C3-O4 0°; O2-C3-C5-C6 2°; C8-C9-S10-O11 -151°; C9-S10-N13-C14 -62°; S10-N13-C14-S15 -164°,0.39